Proton affinities of C#CCC#CCC(=O)O (computed, gas phase, 298.15 K, ±2 kJ/mol)

| ion formed | atom | proton affinity (kJ/mol) |
| --- | --- | --- |
| C#CCC#CCC(O)=[OH+] | O | 824 |
| C#CCC#CCC(=O)[OH2+] | O | 744 |